## Calculated proton affinities (gas phase, 298.15 K, ±2 kJ/mol)

### COC(=O)C1CCCC(C)C1

ion formed: atom | proton affinity (kJ/mol)
COC(=[OH+])C1CCCC(C)C1: O | 850

### COC(=O)C1CCCC(Cc2ccccc2)C1

COC(=[OH+])C1CCCC(Cc2ccccc2)C1: O | 871
C[OH+]C(=O)C1CCCC(Cc2ccccc2)C1: O | 804

### COC(=O)C1CCCC(Cl)C1

COC(=[OH+])C1CCCC(Cl)C1: O | 848

### COC(=O)C1CCCC(F)C1

COC(=[OH+])C1CCCC(F)C1: O | 860

### COC(=O)C1CCCC(O)C1

COC(=[OH+])C1CCCC(O)C1: O | 915

### COC(=O)C1CCCC(OC)C1

COC(=[OH+])C1CCCC(OC)C1: O | 929

### COC(=O)C1CCCC(OS(C)(=O)=O)C1

COC(=[OH+])C1CCCC(OS(C)(=O)=O)C1: O | 872
COC(=O)C1CCCC(OS(C)(=O)=[OH+])C1: O | 866
C[OH+]C(=O)C1CCCC(OS(C)(=O)=O)C1: O | 825

### COC(=O)C1CCCC(O[N+](=O)[O-])C1

COC(=[OH+])C1CCCC(O[N+](=O)[O-])C1: O | 826
C[OH+]C(=O)C1CCCC(O[N+](=O)[O-])C1: O | 776

### COC(=O)C1CCCC(S)C1

COC(=[OH+])C1CCCC(S)C1: O | 839
COC(=O)C1CCCC([SH2+])C1: S | 826

### COC(=O)C1CCCC([N+](=O)[O-])C1

COC(=[OH+])C1CCCC([N+](=O)[O-])C1: O | 854
C[OH+]C(=O)C1CCCC([N+](=O)[O-])C1: O | 751

### COC(=O)C1CCCC(c2ccccc2)C1

COC(=[OH+])C1CCCC(c2ccccc2)C1: O | 850